## Calculated heats of reaction (gas phase, 298.15 K, from a machine-learned potential, ±3 kJ/mol)

{"reaction": "ON=CC1CCCN1 + ClCl -> ON=CC1CCC(Cl)N1 + Cl", "type": "chlorination of a saturated carbon", "heat_of_reaction_kj_per_mol": -153.2}
{"reaction": "ON=CC1CCCN1 + ClCl -> ON=CC1CC(Cl)CN1 + Cl", "type": "chlorination of a saturated carbon", "heat_of_reaction_kj_per_mol": -126.2}
{"reaction": "ON=CC1CCCN1 + C -> C=NO + CC1CCCN1", "type": "exchange of groups with methane", "heat_of_reaction_kj_per_mol": 27.1}
{"reaction": "ON=CC1CCCN1 + [H][H] -> ONCC1CCCN1", "type": "hydrogenation of the C=N bond", "heat_of_reaction_kj_per_mol": -64.8}
{"reaction": "ON=CC1CCCNC1 + C -> C=NO + CC1CCCNC1", "type": "exchange of groups with methane", "heat_of_reaction_kj_per_mol": 28.8}
{"reaction": "ON=CC1CCCNC1 + [H][H] -> ONCC1CCCNC1", "type": "hydrogenation of the C=N bond", "heat_of_reaction_kj_per_mol": -55.9}
{"reaction": "ON=CC1CCCNC1 + ClCl -> ON=CC1CNCCC1Cl + Cl", "type": "chlorination of a saturated carbon", "heat_of_reaction_kj_per_mol": -131.1}
{"reaction": "ON=CC1CCCNC1 + ClCl -> ON=CC1CCCNC1Cl + Cl", "type": "chlorination of a saturated carbon", "heat_of_reaction_kj_per_mol": -151.6}
{"reaction": "ON=CC1CCCO1 + C -> C=NO + CC1CCCO1", "type": "exchange of groups with methane", "heat_of_reaction_kj_per_mol": 20.8}
{"reaction": "ON=CC1CCCO1 + [H][H] -> ONCC1CCCO1", "type": "hydrogenation of the C=N bond", "heat_of_reaction_kj_per_mol": -66.4}
{"reaction": "ON=CC1CCCO1 + ClCl -> ON=CC1CCC(Cl)O1 + Cl", "type": "chlorination of a saturated carbon", "heat_of_reaction_kj_per_mol": -147.9}
{"reaction": "ON=CC1CCCO1 + ClCl -> ON=CC1OCCC1Cl + Cl", "type": "chlorination of a saturated carbon", "heat_of_reaction_kj_per_mol": -123.6}
{"reaction": "ON=CC1CCCOC1 + C -> C=NO + CC1CCCOC1", "type": "exchange of groups with methane", "heat_of_reaction_kj_per_mol": 24.9}
{"reaction": "ON=CC1CCCOC1 + [H][H] -> ONCC1CCCOC1", "type": "hydrogenation of the C=N bond", "heat_of_reaction_kj_per_mol": -59.7}
{"reaction": "ON=CC1CCCOC1 + ClCl -> ON=CC1COCCC1Cl + Cl", "type": "chlorination of a saturated carbon", "heat_of_reaction_kj_per_mol": -129.9}
{"reaction": "ON=CC1CCCOC1 + ClCl -> ON=CC1CCC(Cl)OC1 + Cl", "type": "chlorination of a saturated carbon", "heat_of_reaction_kj_per_mol": -141.6}
{"reaction": "ON=CC1CCN1 + ClCl -> ON=CC1(Cl)CCN1 + Cl", "type": "chlorination of a saturated carbon", "heat_of_reaction_kj_per_mol": -140.0}
{"reaction": "ON=CC1CCN1 + C -> C=NO + CC1CCN1", "type": "exchange of groups with methane", "heat_of_reaction_kj_per_mol": 26.1}
{"reaction": "ON=CC1CCN1 + ClCl -> ON=CC1CC(Cl)N1 + Cl", "type": "chlorination of a saturated carbon", "heat_of_reaction_kj_per_mol": -142.7}
{"reaction": "ON=CC1CCN1 + [H][H] -> ONCC1CCN1", "type": "hydrogenation of the C=N bond", "heat_of_reaction_kj_per_mol": -66.1}
{"reaction": "ON=CC1CCNCC1 + C -> C=NO + CC1CCNCC1", "type": "exchange of groups with methane", "heat_of_reaction_kj_per_mol": 27.6}
{"reaction": "ON=CC1CCNCC1 + ClCl -> ON=CC1CCNC(Cl)C1 + Cl", "type": "chlorination of a saturated carbon", "heat_of_reaction_kj_per_mol": -153.0}
{"reaction": "ON=CC1CCNCC1 + [H][H] -> ONCC1CCNCC1", "type": "hydrogenation of the C=N bond", "heat_of_reaction_kj_per_mol": -58.0}
{"reaction": "ON=CC1CCNCC1 + ClCl -> ON=CC1(Cl)CCNCC1 + Cl", "type": "chlorination of a saturated carbon", "heat_of_reaction_kj_per_mol": -130.0}